**Proton affinities (calculated, isolated molecules, 298.15 K, from a machine-learned potential, ±0.5 kcal/mol)**

**c1cnc2snnc2c1**

ion formed,atom,proton affinity (kcal/mol)
c1c[nH+]c2snnc2c1,N,209.3
c1cnc2sn[nH+]c2c1,N,206.0
c1cnc2s[nH+]nc2c1,N,202.3

**c1cc(C2CSCS2)ccn1**

ion formed,atom,proton affinity (kcal/mol)
c1cc(C2CSCS2)cc[nH+]1,N,227.0
c1cc(C2CSC[SH+]2)ccn1,S,196.4
c1cc(C2C[SH+]CS2)ccn1,S,196.1